**Isomers (calculated, isolated molecules, 298.15 K)**

C6H9NO (±0.8 kJ/mol)

isomer	enthalpy above the lowest of these (kJ/mol)
C=C/C=C/C(=O)CN	0.0
C=C/C=C\C(=O)CN	7.1

C13H16N2O (±3 kJ/mol)

isomer	enthalpy above the lowest of these (kJ/mol)
CC(=O)N[C@H]1CCC=C1c1ccc(N)cc1	0.0
CC(=O)C[C@](N)(C#N)Cc1ccc(C)cc1	42.7
CC(=O)C[C@](N)(C#N)CCc1ccccc1	52.6
N#C[C@](N)(COc1ccccc1)C1CCC1	178.8

C12H12F3N (±3 kJ/mol)

isomer	enthalpy above the lowest of these (kJ/mol)
C=CC/C=N/Cc1ccc(C(F)(F)F)cc1	0.0
NCCC=C=Cc1ccc(C(F)(F)F)cc1	33.5
CN(C)C=C=Cc1ccc(C(F)(F)F)cc1	68.6

C16H28N4O2 (±4 kJ/mol)

isomer	enthalpy above the lowest of these (kJ/mol)
CC(C)N(CO[C@H]1C[C@H]2CCC[C@@]2(C(C)C)O1)c1nnc[nH]1	0.0
C=C[C@H]1C[C@@H](N(C)N)[C@]2(NC(=O)[C@H]3CCNC3)COCC[C@H]12	134.1

C9H16N2O2Si (±3 kJ/mol)

isomer	enthalpy above the lowest of these (kJ/mol)
C[Si](C)(C)CCOc1nc(C=O)c[nH]1	0.0
C[Si@](CO)(CCCO)c1cccnn1	153.4

C5H6ClNO4 (±0.9 kJ/mol)

isomer	enthalpy above the lowest of these (kJ/mol)
O=C(/C=C(\O)CCl)C[N+](=O)[O-]	0.0
O=C(/C=C(/O)CCl)C[N+](=O)[O-]	28.5